Dissociation curves (calculated, isolated molecules, molecules kept rigid in the shapes that they have in contact, zero with the same shapes far apart, machine-learned potential, ±0.4 kJ/mol):

C=C(C)CCN and acetylene, C#C, N···H:

distance (Å)	interaction energy (kJ/mol)
1.83	-7.5
2.03	-15.8
2.23	-17.6
2.43	-16.6
2.63	-14.5
2.93	-11.2
3.23	-8.3
3.73	-5.1
4.23	-3.2
5.23	-1.4
6.23	-0.7
8.23	-0.2

C#C/C(C)=C/[SiH3] and formamide, NC=O, C···N:

distance (Å)	interaction energy (kJ/mol)
2.90	-10.5
3.10	-18.3
3.30	-20.1
3.50	-19.0
3.70	-16.8
4.00	-12.9
4.30	-9.6
4.80	-5.7
5.30	-3.5
6.30	-1.4
7.30	-0.6
9.30	-0.2

N#CC[C@@H]1CS1 and uracil, O=c1cc[nH]c(=O)[nH]1, S···H:

distance (Å)	interaction energy (kJ/mol)
2.00	-19.7
2.20	-36.0
2.40	-39.7
2.60	-37.6
2.80	-33.0
3.10	-25.4
3.40	-18.8
3.90	-11.0
4.40	-6.5
5.40	-2.3
6.40	-0.8
8.40	0.0

guanidinium, NC(N)=[NH2+] and phenol, Oc1ccccc1, H···O:

distance (Å)	interaction energy (kJ/mol)
1.48	-42.3
1.68	-70.4
1.88	-76.6
2.08	-73.1
2.28	-65.9
2.58	-54.1
2.88	-43.8
3.38	-31.2
3.88	-23.1
4.88	-13.9
5.88	-9.0
7.88	-4.7

NC(=S)NBr and formaldehyde, C=O, H···O:

distance (Å)	interaction energy (kJ/mol)
1.46	-11.5
1.66	-33.1
1.86	-37.8
2.06	-35.3
2.26	-30.5
2.56	-23.0
2.86	-16.9
3.36	-10.2
3.86	-6.4
4.86	-3.0
5.86	-1.6
7.86	-0.6

COCC(=N)[SiH3] and uracil, O=c1cc[nH]c(=O)[nH]1, N···H:

distance (Å)	interaction energy (kJ/mol)
1.50	-22.4
1.70	-46.5
1.90	-51.8
2.10	-49.0
2.30	-43.2
2.60	-33.7
2.90	-25.6
3.40	-16.2
3.90	-10.6
4.90	-5.1
5.90	-2.8
7.90	-1.2